Computed reaction energies (isolated molecules, 298.15 K, ±0.5 to 1.1 kcal/mol)

reaction	type	heat of reaction (kcal/mol)	ΔG (kcal/mol)
C#CC1CCC(Oc2ccccc2)C1 + ClCl -> C#CC1CCC(Oc2cccc(Cl)c2)C1 + Cl	chlorination of the aromatic ring	-29.2	-28.3
C#CC1CCC(Oc2ccccc2)C1 + C -> C#C + CC1CCC(Oc2ccccc2)C1	exchange of groups with methane	6.8	6.9
CC(C)C1(CCc2nccnn2)CCCC(C(F)F)C1 + ClCl -> CC(C)C1(CCc2ncc(Cl)nn2)CCCC(C(F)F)C1 + Cl	chlorination of the aromatic ring	-27.3	-26.7
CC(C)C1(CCc2nccnn2)CCCC(C(F)F)C1 + C -> CC(C)C1(C)CCCC(C(F)F)C1 + CCc1nccnn1	exchange of groups with methane	2.5	-1.6
CCc1cccnc1Br + ClCl -> ClCCc1cccnc1Br + Cl	chlorination of a saturated carbon	-28.7	-28.1
CCc1cccnc1Br + ClCl -> CCc1c(Cl)ccnc1Br + Cl	chlorination of the aromatic ring	-28.8	-28.2
C#CCC(=O)COC + C -> C#CCC + COCC=O	exchange of groups with methane	8.0	5.7
C#CCC(=O)COC + [H][H] -> C=CCC(=O)COC	hydrogenation of the C#C bond to C=C	-41.5	-33.0
N#CC1SCC1C(F)F + ClCl -> N#CC1SC(Cl)C1C(F)F + Cl	chlorination of a saturated carbon	-28.1	-27.5
N#CC1SCC1C(F)F + C -> C#N + CC1SCC1C(F)F	exchange of groups with methane	3.8	3.6
c1ccc(Cc2ccoc2)cc1 + ClCl -> ClC(c1ccccc1)c1ccoc1 + Cl	chlorination of a saturated carbon	-28.4	-27.7
c1ccc(Cc2ccoc2)cc1 + ClCl -> Clc1ccccc1Cc1ccoc1 + Cl	chlorination of the aromatic ring	-29.7	-28.8
O=Cc1ccc(CO)nc1 + O[N+](=O)[O-] -> O=Cc1ccc(CO)nc1[N+](=O)[O-] + O	nitration of the aromatic ring with nitric acid	-23.3	-22.2
O=Cc1ccc(CO)nc1 + O[N+](=O)[O-] -> O=Cc1cnc(CO)cc1[N+](=O)[O-] + O	nitration of the aromatic ring with nitric acid	-21.6	-20.3
NC(CBr)CC=O + ClCl -> NC(CC=O)C(Cl)Br + Cl	chlorination of a saturated carbon	-27.2	-26.5
NC(CBr)CC=O + CN -> CN=CCC(N)CBr + O	imine formation with methylamine	-5.2	-3.5